# Enthalpies of isomers, computed (isolated molecules, 298.15 K)

## C6H8BrNO3 (±0.009 eV)

isomer	ΔH relative to the lowest isomer listed (eV)
O=C1CC[C@H]([N+](=O)[O-])C[C@H]1Br	0.000
O=C1CC[C@H]([N+](=O)[O-])C[C@@H]1Br	0.062

## C12H14N4O2 (±0.03 eV)

isomer	ΔH relative to the lowest isomer listed (eV)
CC(C)c1ccc(C(=O)Oc2nnc[nH]2)c(N)c1	0.000
CN(C)c1nc(C(N)=O)c(NO)c2ccccc12	0.996
O=C(Nc1cnc2cnoc2c1)[C@H]1CCCNC1	1.295

## C15H14O2S (±0.012 eV)

isomer	ΔH relative to the lowest isomer listed (eV)
O=C(/C=C/Cc1ccccc1)OCc1cccs1	0.000
O=C(/C=C\Cc1ccccc1)OCc1cccs1	0.040

## C17H23F2N5 (±0.015 eV)

isomer	ΔH relative to the lowest isomer listed (eV)
Cc1cc(C)c(C(F)F)c(CC(C)C)c1/C=N/c1nc(NN)c[nH]1	0.000
Cc1cc(C)c(C(F)F)c(CC(C)C)c1/C=N\c1nc(NN)c[nH]1	0.096

## C3H9BO4 (±0.016 eV)

isomer	ΔH relative to the lowest isomer listed (eV)
CCC(O)(O)B(O)O	0.000
OC[C@H](O)CB(O)O	0.085
CO[C@H](O)CB(O)O	0.244
CO[C@](C)(O)B(O)O	0.431

## C9H17N3OS (±0.01 eV)

isomer	ΔH relative to the lowest isomer listed (eV)
N#CCC[C@H](CO)[C@H]1CN[C@](N)(S)C1	0.000
N#CCC[C@H](CO)[C@@H]1CN[C@](N)(S)C1	0.002
N#CCC[C@H](CO)[C@H]1CN[C@@](N)(S)C1	0.002
N#CCC[C@H](CO)[C@@H]1CN[C@@](N)(S)C1	0.017

## C4H6F4OS (±0.009 eV)

isomer	ΔH relative to the lowest isomer listed (eV)
C[S@](=O)C[C@H](F)C(F)(F)F	0.000
C[S@](=O)C[C@@H](F)C(F)(F)F	0.009

## C7H15BrO (±0.018 eV)

isomer	ΔH relative to the lowest isomer listed (eV)
CC(C)(C)[C@H](Br)CCO	0.000
CC(C)[C@H](Br)CCCO	0.053